Reaction energies (computed, isolated molecules, 298.15 K, ±4 kJ/mol)

| reaction | type | reaction enthalpy (kJ/mol) | Gibbs energy of reaction (kJ/mol) |
| --- | --- | --- | --- |
| O=C(O)CC=CC(=O)OCCc1ccccc1 + ClCl = O=C(O)CC=CC(=O)OCC(Cl)c1ccccc1 + Cl | chlorination of a saturated carbon | -122.9 | -118.2 |
| O=C(O)CC=CC(=O)OCCc1ccccc1 = CC=CC(=O)OCCc1ccccc1 + O=C=O | loss of carbon dioxide | -37.4 | -83.6 |
| COP(=O)(OC)C(C)C + C = CC + CCP(=O)(OC)OC | exchange of groups with methane | 13.9 | 9.3 |
| COP(=O)(OC)C(C)C + ClCl = COP(=O)(OC)C(C)CCl + Cl | chlorination of a saturated carbon | -117.6 | -115.1 |
| O=C(O)CCC(F)S + C = CCCC(=O)O + FCS | exchange of groups with methane | 31.2 | 21.8 |
| O=C(O)CCC(F)S = CCC(F)S + O=C=O | loss of carbon dioxide | -26.6 | -71.2 |
| O=C(O)CCOC(=O)OCc1ccccc1 + C = COC(=O)OCCC(=O)O + Cc1ccccc1 | exchange of groups with methane | 16.9 | 0.0 |
| O=C(O)CCOC(=O)OCc1ccccc1 + ClCl = O=C(O)CC(Cl)OC(=O)OCc1ccccc1 + Cl | chlorination of a saturated carbon | -124.2 | -120.4 |
| COc1ccc2c(CN)c[nH]c2c1 + O[N+](=O)[O-] = COc1cc2[nH]cc(CN)c2cc1[N+](=O)[O-] + O | nitration of the aromatic ring with nitric acid | -109.5 | -103.4 |
| COc1ccc2c(CN)c[nH]c2c1 + ClCl = COc1ccc2c(CN)c(Cl)[nH]c2c1 + Cl | chlorination of the aromatic ring | -118.4 | -117.3 |
| CC(C)c1ccc2ccc(C3CC3)cc2n1 + ClCl = CC(C)c1nc2cc(C3CC3)ccc2cc1Cl + Cl | chlorination of the aromatic ring | -118.8 | -116.4 |
| CC(C)c1ccc2ccc(C3CC3)cc2n1 + [H][H] = CCCc1ccc2ccc(C(C)C)nc2c1 | opening of the three-membered ring with hydrogen | -149.3 | -117.2 |
| C#CCCC(C#N)C(C)C + [H][H] = C=CCCC(C#N)C(C)C | hydrogenation of the C#C bond to C=C | -167.7 | -130.9 |
| C#CCCC(C#N)C(C)C + C = C#CCCCC(C)C + CC#N | exchange of groups with methane | 18.0 | 11.4 |
| ON=C(COC(F)(F)F)c1ccc(Cl)cc1 + O[N+](=O)[O-] = O=[N+]([O-])c1cc(C(COC(F)(F)F)=NO)ccc1Cl + O | nitration of the aromatic ring with nitric acid | -94.9 | -87.3 |
| ON=C(COC(F)(F)F)c1ccc(Cl)cc1 + ClCl = ON=C(c1ccc(Cl)cc1)C(Cl)OC(F)(F)F + Cl | chlorination of a saturated carbon | -110.0 | -107.0 |